## Computed enthalpies of homolysis (isolated molecules, 298.15 K, ±0.02 eV)

### CC(=O)Oc1cccc(Cl)n1

bond	radicals formed	enthalpy of homolysis (eV)
C-H	CC(=O)Oc1cc[c]c(Cl)n1 + hydrogen atom, [H]	5.013
C-H	CC(=O)Oc1[c]ccc(Cl)n1 + hydrogen atom, [H]	5.011
C-H	CC(=O)Oc1c[c]cc(Cl)n1 + hydrogen atom, [H]	4.909
C-O	CC([O])=O + Clc1ccc[c]n1	4.278
C-H	[CH2]C(=O)Oc1cccc(Cl)n1 + hydrogen atom, [H]	4.274
C-Cl	CC(=O)Oc1ccc[c]n1 + chlorine atom, [Cl]	4.039
C-C	methyl radical, [CH3] + O=[C]Oc1cccc(Cl)n1	4.025
C-O	acetyl radical, C[C]=O + [O]c1cccc(Cl)n1	3.443

### COC(=O)c1oc(N)cc1Cc1ccccc1

bond	radicals formed	enthalpy of homolysis (eV)
C-H	COC(=O)c1oc(N)[c]c1Cc1ccccc1 + hydrogen atom, [H]	5.243
C-C	CO[C]=O + Nc1cc(Cc2ccccc2)[c]o1	5.114
C-N	COC(=O)c1o[c]cc1Cc1ccccc1 + amino radical, [NH2]	4.892
C-H	COC(=O)c1oc(N)cc1Cc1cc[c]cc1 + hydrogen atom, [H]	4.887
C-H	COC(=O)c1oc(N)cc1Cc1c[c]ccc1 + hydrogen atom, [H]	4.871
C-H	COC(=O)c1oc(N)cc1Cc1[c]cccc1 + hydrogen atom, [H]	4.868
C-C	COC(=O)c1[c]cc(N)o1 + benzyl radical, [CH2]c1ccccc1	4.329
C-H	[CH2]OC(=O)c1oc(N)cc1Cc1ccccc1 + hydrogen atom, [H]	4.284
C-O	methoxy radical, C[O] + Nc1cc(Cc2ccccc2)c([C]=O)o1	4.251
C-C	[CH2]c1cc(N)oc1C(=O)OC + phenyl radical, [c]1ccccc1	3.923
C-O	methyl radical, [CH3] + Nc1cc(Cc2ccccc2)c(C([O])=O)o1	3.788
C-H	COC(=O)c1oc(N)cc1[CH]c1ccccc1 + hydrogen atom, [H]	3.551
N-H	COC(=O)c1oc([NH])cc1Cc1ccccc1 + hydrogen atom, [H]	3.495

### [N-]=[N+]=CCCCO

bond	radicals formed	enthalpy of homolysis (eV)
O-H	[N-]=[N+]=CCCC[O] + hydrogen atom, [H]	4.568
C-H	[N-]=[N+]=CC[CH]CO + hydrogen atom, [H]	4.351
C-H	[N-]=[N+]=[C]CCCO + hydrogen atom, [H]	4.123
C-H	[N-]=[N+]=CCC[CH]O + hydrogen atom, [H]	4.120
C-O	[CH2]CCC=[N+]=[N-] + hydroxyl radical, [OH]	4.111
C-C	[CH2]CC=[N+]=[N-] + [CH2]O	3.798
C-C	[CH]=[N+]=[N-] + [CH2]CCO	3.763
C-H	[N-]=[N+]=C[CH]CCO + hydrogen atom, [H]	3.209
C-C	[CH2]C=[N+]=[N-] + [CH2]CO	3.124

### Fc1ccccc1-c1ccccc1

bond	radicals formed	enthalpy of homolysis (eV)
C-F	fluorine atom, [F] + [c]1ccccc1-c1ccccc1	5.426
C-C	Fc1[c]cccc1 + phenyl radical, [c]1ccccc1	5.162
C-H	Fc1[c]cccc1-c1ccccc1 + hydrogen atom, [H]	4.989
C-H	Fc1cc[c]cc1-c1ccccc1 + hydrogen atom, [H]	4.922
C-H	Fc1c[c]ccc1-c1ccccc1 + hydrogen atom, [H]	4.910
C-H	Fc1ccccc1-c1cc[c]cc1 + hydrogen atom, [H]	4.896
C-H	Fc1ccc[c]c1-c1ccccc1 + hydrogen atom, [H]	4.894
C-H	Fc1ccccc1-c1c[c]ccc1 + hydrogen atom, [H]	4.886
C-H	Fc1ccccc1-c1[c]cccc1 + hydrogen atom, [H]	4.882

### O=C(O)c1ccc(CO)cc1

bond	radicals formed	enthalpy of homolysis (eV)
C-H	O=C(O)c1[c]cc(CO)cc1 + hydrogen atom, [H]	4.946
C-H	O=C(O)c1c[c]c(CO)cc1 + hydrogen atom, [H]	4.900
C-O	O=[C]c1ccc(CO)cc1 + hydroxyl radical, [OH]	4.751
O-H	[O]C(=O)c1ccc(CO)cc1 + hydrogen atom, [H]	4.749
C-C	O=[C]O + OCc1cc[c]cc1	4.646
O-H	[O]Cc1ccc(C(=O)O)cc1 + hydrogen atom, [H]	4.552
C-C	O=C(O)c1cc[c]cc1 + [CH2]O	4.305
C-H	O=C(O)c1ccc([CH]O)cc1 + hydrogen atom, [H]	3.538
C-O	[CH2]c1ccc(C(=O)O)cc1 + hydroxyl radical, [OH]	3.487

### c1ccc(Oc2cncs2)cc1

bond	radicals formed	enthalpy of homolysis (eV)
C-H	[c]1ncsc1Oc1ccccc1 + hydrogen atom, [H]	5.011
C-H	[c]1ccccc1Oc1cncs1 + hydrogen atom, [H]	4.962
C-H	[c]1ccc(Oc2cncs2)cc1 + hydrogen atom, [H]	4.931
C-H	[c]1cccc(Oc2cncs2)c1 + hydrogen atom, [H]	4.897
C-H	[c]1ncc(Oc2ccccc2)s1 + hydrogen atom, [H]	4.772
C-O	phenoxy radical, [O]c1ccccc1 + [c]1cncs1	3.524
C-O	phenyl radical, [c]1ccccc1 + [O]c1cncs1	2.918

### O=S(=O)(CC1CC1)NCc1ccccc1

bond	radicals formed	enthalpy of homolysis (eV)
C-H	O=S(=O)(CC1CC1)NCc1cc[c]cc1 + hydrogen atom, [H]	4.905
C-H	O=S(=O)(CC1CC1)NCc1[c]cccc1 + hydrogen atom, [H]	4.896
C-H	O=S(=O)(CC1CC1)NCc1c[c]ccc1 + hydrogen atom, [H]	4.891
C-H	O=S(=O)(CC1[CH]C1)NCc1ccccc1 + hydrogen atom, [H]	4.727
C-H	O=S(=O)(C[C]1CC1)NCc1ccccc1 + hydrogen atom, [H]	4.673
C-C	[CH2]S(=O)(=O)NCc1ccccc1 + [CH]1CC1	4.428
N-H	O=S(=O)(CC1CC1)[N]Cc1ccccc1 + hydrogen atom, [H]	4.409
C-C	[CH2]NS(=O)(=O)CC1CC1 + phenyl radical, [c]1ccccc1	4.310
C-H	O=S(=O)([CH]C1CC1)NCc1ccccc1 + hydrogen atom, [H]	4.202
C-H	O=S(=O)(CC1CC1)N[CH]c1ccccc1 + hydrogen atom, [H]	3.609
C-N	[NH]S(=O)(=O)CC1CC1 + benzyl radical, [CH2]c1ccccc1	3.344
N-S	O=[S](=O)CC1CC1 + [NH]Cc1ccccc1	3.285
C-S	O=[S](=O)NCc1ccccc1 + [CH2]C1CC1	3.156